Calculated proton affinities (gas phase, 298.15 K, from a machine-learned potential, ±2 kJ/mol):

OB(O)C(O)(O)Cc1ccc(F)cc1:

| ion formed | atom | proton affinity (kJ/mol) |
| --- | --- | --- |
| OB([OH2+])C(O)(O)Cc1ccc(F)cc1 | O | 782.4 |

OB(O)CC(O)(O)S:

| ion formed | atom | proton affinity (kJ/mol) |
| --- | --- | --- |
| OB([OH2+])CC(O)(O)S | O | 815.6 |